Calculated tautomeric equilibria (isolated molecules, 298.15 K, ±0.5 kcal/mol)

| tautomer A | tautomer B | ΔH (A to B) (kcal/mol) | ΔG (A to B) (kcal/mol) | B at equilibrium (%) |
| --- | --- | --- | --- | --- |
| C=C(C)CC(OC)(OC)OC(C)=O | C=C(C)CC(OC)(OC)OC(=C)O | 24.6 | 25.6 | <1 |
| C=CC(CC(C)=O)(OC)OC | C=CC(CC(=C)O)(OC)OC | 8.8 | 9.2 | <1 |
| C=CC(CC(C)=O)(OC)OC | C=CC(C=C(C)O)(OC)OC | 5.6 | 5.5 | <1 |
| C=CCC(CC=O)(OC)OC | C=CCC(C=CO)(OC)OC | 8.2 | 8.1 | <1 |